Calculated isomers (gas phase, 298.15 K, machine-learned potential, ±0.2 kcal/mol)

**C7H13BrN2O2S**

| isomer | enthalpy above the lowest of these (kcal/mol) |
| --- | --- |
| CN(C)[C@@H]1C[C@H]([N+](=O)[O-])[C@@H](Br)CS1 | 0.0 |
| CN(C)[C@@H]1C[C@@H]([N+](=O)[O-])[C@@H](Br)CS1 | 1.8 |
| CN(C)[C@@H]1C[C@H]([N+](=O)[O-])[C@H](Br)CS1 | 2.1 |
| CN(C)[C@@H]1C[C@@H]([N+](=O)[O-])[C@H](Br)CS1 | 2.1 |

**C11H17N3O4S**

| isomer | enthalpy above the lowest of these (kcal/mol) |
| --- | --- |
| CCO[C@@H]1CC[C@@H](C(N)=O)C[C@@](C#N)(OC(N)=O)S1 | 0.0 |
| CCO[C@@H]1CC[C@H](C(N)=O)C[C@](C#N)(OC(N)=O)S1 | 0.8 |
| CCO[C@@H]1CC[C@H](C(N)=O)C[C@@](C#N)(OC(N)=O)S1 | 1.0 |
| CCO[C@@H]1CC[C@@H](C(N)=O)C[C@](C#N)(OC(N)=O)S1 | 3.1 |

**C6H10O4S**

| isomer | enthalpy above the lowest of these (kcal/mol) |
| --- | --- |
| CS(=O)(=O)[C@@H](C=O)C[C@@H]1CO1 | 0.0 |
| CS(=O)(=O)[C@@H](C=O)C[C@H]1CO1 | 0.1 |

**C12H16ClNO4S2**

| isomer | enthalpy above the lowest of these (kcal/mol) |
| --- | --- |
| CCN(c1cscc1Cl)S(=O)(=O)[C@@H]1CC[C@@H](C(=O)O)C1 | 0.0 |
| CCN(c1cscc1Cl)S(=O)(=O)[C@@H]1CC[C@H](C(=O)O)C1 | 1.0 |

**C13H23BrOS2**

| isomer | enthalpy above the lowest of these (kcal/mol) |
| --- | --- |
| CS[C@@H](C)[C@@H]1CCC[C@]2(C)CSC[C@@H]2[C@@]1(O)Br | 0.0 |
| CS[C@@H](C)[C@@H]1CCC[C@@]2(C)CSC[C@H]2[C@]1(O)Br | 0.1 |
| CS[C@@H](C)[C@@H]1CCC[C@@]2(C)CSC[C@@H]2[C@@]1(O)Br | 1.2 |
| CS[C@@H](C)[C@@H]1CCC[C@]2(C)CSC[C@@H]2[C@]1(O)Br | 1.5 |

**C12H12O**

| isomer | enthalpy above the lowest of these (kcal/mol) |
| --- | --- |
| C#C[C@@H](O)/C=C/Cc1ccccc1 | 0.0 |
| C#C[C@@H](O)/C=C\Cc1ccccc1 | 2.1 |